**Bond lengths and angles of CC(=O)N[C@H]1C=C[C@@H](OC(C)=O)C=C1 (calculated, gas phase, atoms numbered as in the SMILES, hydrogens last)**

bond	length (Å)
C1-C2	1.509
C2=O3	1.220
C2-N4	1.357
N4-C5	1.456
C5-C6	1.500
C6=C7	1.330
C7-C8	1.495
C8-O9	1.463
O9-C10	1.343
C10-C11	1.501
C10=O12	1.206
C8-C13	1.495
C13=C14	1.330
C14-C5	1.499

angle	value (degrees)
C1-C2-O3	121.9
C1-C2-N4	115.1
O3-C2-N4	123.0
C2-N4-C5	122.3
N4-C5-C6	109.3
N4-C5-C14	109.1
C6-C5-C14	113.0
C5-C6-C7	123.1
C6-C7-C8	122.5
C7-C8-O9	111.3
C7-C8-C13	114.2
O9-C8-C13	111.3
C8-O9-C10	118.8
O9-C10-C11	110.3